Conformers (computed, isolated molecules, atoms numbered as in the SMILES, hydrogens last, ±0.4 kJ/mol)

**CC[C@@H]1CCC[C@@H](C(C)C)C1**

| conformer | shape | relative energy (kJ/mol) |
| --- | --- | --- |
| 1 | C1-C2-C3-C4 -62°; C6-C7-C8-C9 180°; C2 on C3 equatorial; C8 on C7 axial | 0.00 |
| 2 | C1-C2-C3-C4 64°; C6-C7-C8-C9 -59°; C2 on C3 equatorial; C8 on C7 axial | 3.94 |
| 3 | C1-C2-C3-C4 -174°; C6-C7-C8-C9 -157°; C2 on C3 equatorial; C8 on C7 axial | 14.21 |
| 4 | C1-C2-C3-C4 -173°; C6-C7-C8-C9 -70°; C2 on C3 equatorial; C8 on C7 axial | 14.40 |
| 5 | C1-C2-C3-C4 -178°; C6-C7-C8-C9 178° | 16.50 |

**CC[C@@H]1CCC[C@@H](CN)C1**

| conformer | shape | relative energy (kJ/mol) |
| --- | --- | --- |
| 1 | C1-C2-C3-C4 -175°; C6-C7-C8-N9 -62°; C7-C8-N9-H26 175°; C2 on C3 axial; C8 on C7 equatorial | 0.00 |
| 2 | C1-C2-C3-C4 -63°; C6-C7-C8-N9 -63°; C7-C8-N9-H26 175°; C2 on C3 axial; C8 on C7 equatorial | 0.07 |
| 3 | C1-C2-C3-C4 -63°; C6-C7-C8-N9 -174°; C7-C8-N9-H26 67°; C2 on C3 axial; C8 on C7 equatorial | 0.15 |
| 4 | C1-C2-C3-C4 70°; C6-C7-C8-N9 -174°; C7-C8-N9-H26 171°; C2 on C3 axial; C8 on C7 equatorial | 15.58 |
| 5 | C1-C2-C3-C4 -177°; C6-C7-C8-N9 -179°; C7-C8-N9-H26 58° | 16.89 |